Computed reaction enthalpies from bond strengths (isolated molecules, 298.15 K, bond dissociation enthalpies in kcal/mol, ±0.5 kcal/mol):

COCC=CCCO + F (hydrogen fluoride) -> OCCF + C=CCOC; broken C-C in COCC=CCCO 102.9, F-H in F (hydrogen fluoride) 136.3; formed C-F in OCCF 113.8, C-H in C=CCOC 111.3; ΔH 239.2 - 225.1 = 14.1 kcal/mol